Tautomeric equilibria, calculated (gas phase, 298.15 K, ±1.7 kJ/mol)

| tautomer A | tautomer B | ΔH (A to B) (kJ/mol) | ΔG (A to B) (kJ/mol) |
| --- | --- | --- | --- |
| CSc1nc(=O)cc[nH]1 | CSc1nccc(O)n1 | -30 | -27 |
| CSc1nccc(=O)[nH]1 | CSc1nccc(O)n1 | 1 | 3 |